Deprotonation enthalpies (computed, gas phase, 298.15 K, ±0.03 eV)

O=C(NC(O)C(F)(F)F)c1ccccc1:

ion formed,atom,deprotonation enthalpy (eV)
O=C([N-]C(O)C(F)(F)F)c1ccccc1,N,14.503
O=C(NC([O-])C(F)(F)F)c1ccccc1,O,14.975

O=C(NC(O)[N+](=O)[O-])c1ccccc1:

ion formed,atom,deprotonation enthalpy (eV)
O=C([N-]C(O)[N+](=O)[O-])c1ccccc1,N,14.232
O=C(N[C-](O)[N+](=O)[O-])c1ccccc1,C,14.901

O=C(NC(O)c1ccccc1)c1ccccc1:

ion formed,atom,deprotonation enthalpy (eV)
O=C([N-]C(O)c1ccccc1)c1ccccc1,N,14.842
O=C(NC([O-])c1ccccc1)c1ccccc1,O,15.341

O=C(NC(S)C(=O)O)c1ccccc1:

ion formed,atom,deprotonation enthalpy (eV)
O=C(NC(S)C(=O)[O-])c1ccccc1,O,14.117
O=C(NC([S-])C(=O)O)c1ccccc1,S,14.182
O=C([N-]C(S)C(=O)O)c1ccccc1,N,14.214
O=C(N[C-](S)C(=O)O)c1ccccc1,C,15.080

O=C(NC(S)C1CC1)c1ccccc1:

ion formed,atom,deprotonation enthalpy (eV)
O=C(NC([S-])C1CC1)c1ccccc1,S,14.724
O=C([N-]C(S)C1CC1)c1ccccc1,N,14.843